# Calculated tautomeric equilibria (gas phase, 298.15 K, machine-learned potential, ±0.6 kcal/mol)

| tautomer A | tautomer B | ΔH (A to B) (kcal/mol) | ΔG (A to B) (kcal/mol) |
| --- | --- | --- | --- |
| O=C(O)C=C(O)C=C(O)CC(F)(F)F | O=C(O)CC(O)=CC(=O)CC(F)(F)F | -0.5 | -1.4 |
| O=C(C=C(O)O)CC(O)=CC(F)(F)F | O=C(O)CC(O)=CC(=O)CC(F)(F)F | -16.2 | -16.9 |
| O=C(O)CC(=O)C=C(O)CC(F)(F)F | O=C(O)CC(O)=CC(=O)CC(F)(F)F | -0.1 | -0.5 |
| O=C(C=C(O)O)CC(=O)CC(F)(F)F | O=C(O)CC(O)=CC(=O)CC(F)(F)F | -6.9 | -7.5 |
| N=C(O)N1CCC(Cc2ccccc2)CC1 | NC(=O)N1CCC(Cc2ccccc2)CC1 | -16.6 | -16.6 |